**Effects of one substituent (calculated, isolated molecules, 298.15 K, ±0.02 eV)**

Bond dissociation enthalpy

substituent: molecule | product | bond dissociation enthalpy (eV)
dimethylamino: CN(C)c1cccc(S(C)(=O)=O)n1 | CN(C)c1c[c]cc(S(C)(=O)=O)n1 + [H] | 4.864
aminomethyl: CS(=O)(=O)c1cccc(CN)n1 | CS(=O)(=O)c1c[c]cc(CN)n1 + [H] | 4.864
ethyl: CCc1cccc(S(C)(=O)=O)n1 | CCc1c[c]cc(S(C)(=O)=O)n1 + [H] | 4.872
methyl: Cc1cccc(S(C)(=O)=O)n1 | Cc1c[c]cc(S(C)(=O)=O)n1 + [H] | 4.873
cyclopropyl: CS(=O)(=O)c1cccc(C2CC2)n1 | CS(=O)(=O)c1c[c]cc(C2CC2)n1 + [H] | 4.874
amino: CS(=O)(=O)c1cccc(N)n1 | CS(=O)(=O)c1c[c]cc(N)n1 + [H] | 4.879
vinyl: C=Cc1cccc(S(C)(=O)=O)n1 | C=Cc1c[c]cc(S(C)(=O)=O)n1 + [H] | 4.879
H: 2-methylsulfonylpyridine, CS(=O)(=O)c1ccccn1 | CS(=O)(=O)c1c[c]ccn1 + [H] | 4.881
methylthio: CSc1cccc(S(C)(=O)=O)n1 | CSc1c[c]cc(S(C)(=O)=O)n1 + [H] | 4.883
mercapto: CS(=O)(=O)c1cccc(S)n1 | CS(=O)(=O)c1c[c]cc(S)n1 + [H] | 4.888
hydroxymethyl: CS(=O)(=O)c1cccc(CO)n1 | CS(=O)(=O)c1c[c]cc(CO)n1 + [H] | 4.891
ethynyl: C#Cc1cccc(S(C)(=O)=O)n1 | C#Cc1c[c]cc(S(C)(=O)=O)n1 + [H] | 4.892
methoxy: COc1cccc(S(C)(=O)=O)n1 | COc1c[c]cc(S(C)(=O)=O)n1 + [H] | 4.892
formyl: CS(=O)(=O)c1cccc(C=O)n1 | CS(=O)(=O)c1c[c]cc(C=O)n1 + [H] | 4.894
bromo: CS(=O)(=O)c1cccc(Br)n1 | CS(=O)(=O)c1c[c]cc(Br)n1 + [H] | 4.895
methylsulfonyl: CS(=O)(=O)c1cccc(S(C)(=O)=O)n1 | CS(=O)(=O)c1c[c]cc(S(C)(=O)=O)n1 + [H] | 4.902
acetoxy: CC(=O)Oc1cccc(S(C)(=O)=O)n1 | CC(=O)Oc1c[c]cc(S(C)(=O)=O)n1 + [H] | 4.903
carboxy: CS(=O)(=O)c1cccc(C(=O)O)n1 | CS(=O)(=O)c1c[c]cc(C(=O)O)n1 + [H] | 4.910
fluoro: CS(=O)(=O)c1cccc(F)n1 | CS(=O)(=O)c1c[c]cc(F)n1 + [H] | 4.914
nitro: CS(=O)(=O)c1cccc([N+](=O)[O-])n1 | CS(=O)(=O)c1c[c]cc([N+](=O)[O-])n1 + [H] | 4.927

Deprotonation enthalpy

substituent: molecule | product | deprotonation enthalpy (eV)
formyl: O=CCC(=O)CC1CC1 | O=C[CH-]C(=O)CC1CC1 | 14.562
methylsulfonyl: CS(=O)(=O)CC(=O)CC1CC1 | CS(=O)(=O)[CH-]C(=O)CC1CC1 | 14.715
carbamoyl: NC(=O)CC(=O)CC1CC1 | NC(=O)[CH-]C(=O)CC1CC1 | 14.726
acetyl: CC(=O)CC(=O)CC1CC1 | CC(=O)[CH-]C(=O)CC1CC1 | 14.731
methoxycarbonyl: COC(=O)CC(=O)CC1CC1 | COC(=O)[CH-]C(=O)CC1CC1 | 14.782
2-thienyl: O=C(Cc1cccs1)CC1CC1 | O=C([CH-]c1cccs1)CC1CC1 | 15.043
ethynyl: C#CCC(=O)CC1CC1 | C#C[CH-]C(=O)CC1CC1 | 15.103
phenyl: O=C(Cc1ccccc1)CC1CC1 | O=C([CH-]c1ccccc1)CC1CC1 | 15.129
vinyl: C=CCC(=O)CC1CC1 | C=C[CH-]C(=O)CC1CC1 | 15.228
propynyl: CC#CCC(=O)CC1CC1 | CC#C[CH-]C(=O)CC1CC1 | 15.279
mercapto: O=C(CS)CC1CC1 | O=C([CH-]S)CC1CC1 | 15.373
methylthio: CSCC(=O)CC1CC1 | CS[CH-]C(=O)CC1CC1 | 15.416
hydroxymethyl: O=C(CCO)CC1CC1 | O=C([CH-]CO)CC1CC1 | 15.466
acetoxy: CC(=O)OCC(=O)CC1CC1 | CC(=O)O[CH-]C(=O)CC1CC1 | 15.545
benzyl: O=C(CCc1ccccc1)CC1CC1 | O=C([CH-]Cc1ccccc1)CC1CC1 | 15.589
tert-butyl: CC(C)(C)CC(=O)CC1CC1 | CC(C)(C)[CH-]C(=O)CC1CC1 | 15.681
aminomethyl: NCCC(=O)CC1CC1 | NC[CH-]C(=O)CC1CC1 | 15.740
amino: NCC(=O)CC1CC1 | N[CH-]C(=O)CC1CC1 | 15.751
dimethylamino: CN(C)CC(=O)CC1CC1 | CN(C)[CH-]C(=O)CC1CC1 | 15.768
isopropyl: CC(C)CC(=O)CC1CC1 | CC(C)[CH-]C(=O)CC1CC1 | 15.779

carboxy: O=C(O)COC(=O)CCl | O=C(O)COC(=O)[CH-]Cl | 14.736
cyano: N#CCOC(=O)CCl | N#CCOC(=O)[CH-]Cl | 15.091
bromo: O=C(CCl)OCBr | O=C([CH-]Cl)OCBr | 15.141
chloro: O=C(CCl)OCCl | O=C([CH-]Cl)OCCl | 15.212
trifluoromethyl: O=C(CCl)OCC(F)(F)F | O=C([CH-]Cl)OCC(F)(F)F | 15.219
formyl: O=CCOC(=O)CCl | O=CCOC(=O)[CH-]Cl | 15.228
acetamido: CC(=O)NCOC(=O)CCl | CC(=O)NCOC(=O)[CH-]Cl | 15.236
acetyl: CC(=O)COC(=O)CCl | CC(=O)COC(=O)[CH-]Cl | 15.261
hydroxy: O=C(CCl)OCO | O=C([CH-]Cl)OCO | 15.292
acetoxy: CC(=O)OCOC(=O)CCl | CC(=O)OCOC(=O)[CH-]Cl | 15.293
mercapto: O=C(CCl)OCS | O=C([CH-]Cl)OCS | 15.344
methylthio: CSCOC(=O)CCl | CSCOC(=O)[CH-]Cl | 15.356
ethynyl: C#CCOC(=O)CCl | C#CCOC(=O)[CH-]Cl | 15.476
aminomethyl: NCCOC(=O)CCl | NCCOC(=O)[CH-]Cl | 15.533
vinyl: C=CCOC(=O)CCl | C=CCOC(=O)[CH-]Cl | 15.584
tert-butyl: CC(C)(C)COC(=O)CCl | CC(C)(C)COC(=O)[CH-]Cl | 15.586
isopropyl: CC(C)COC(=O)CCl | CC(C)COC(=O)[CH-]Cl | 15.614
cyclopropyl: O=C(CCl)OCC1CC1 | O=C([CH-]Cl)OCC1CC1 | 15.622
amino: NCOC(=O)CCl | NCOC(=O)[CH-]Cl | 15.638
methyl: CCOC(=O)CCl | CCOC(=O)[CH-]Cl | 15.678